## Reaction enthalpies from bond strengths, calculated (gas phase, 298.15 K, bond dissociation enthalpies in kJ/mol, machine-learned potential, ±2 kJ/mol)

CCCOC(=O)NCC=O + C → CCCOC + O=CCNC=O: ΔH 107 kJ/mol
  broken: O-C in CCCOC(=O)NCC=O 417, C-H in C 438
  formed: O-C in CCCOC 350, C-H in O=CCNC=O 398